Bond strengths (calculated, isolated molecules, 298.15 K, ±2 kJ/mol)

**BCc1ccc(C#N)cc1**

bond: radicals formed; bond dissociation enthalpy (kJ/mol)
C-H: B[CH]c1ccc(C#N)cc1 + [H]; 338.5
C-B: [BH2] + [CH2]c1ccc(C#N)cc1; 379.9
C-C: B[CH2] + N#Cc1cc[c]cc1; 397.8
B-H: [BH]Cc1ccc(C#N)cc1 + [H]; 438.8
C-H: BCc1[c]cc(C#N)cc1 + [H]; 475.2
C-H: BCc1c[c]c(C#N)cc1 + [H]; 478.9
C-C: BCc1cc[c]cc1 + [C]#N; 560.1

**BCc1ccc(C(F)(F)F)cc1**

C-H: B[CH]c1ccc(C(F)(F)F)cc1 + [H]; 340.0
C-B: [BH2] + [CH2]c1ccc(C(F)(F)F)cc1; 383.0
C-C: B[CH2] + FC(F)(F)c1cc[c]cc1; 397.4
B-H: [BH]Cc1ccc(C(F)(F)F)cc1 + [H]; 438.9
C-C: BCc1cc[c]cc1 + F[C](F)F; 463.1
C-H: BCc1[c]cc(C(F)(F)F)cc1 + [H]; 475.0
C-H: BCc1c[c]c(C(F)(F)F)cc1 + [H]; 477.5
C-F: BCc1ccc([C](F)F)cc1 + [F]; 494.8

**BCc1ccc(C)cc1**

C-H: B[CH]c1ccc(C)cc1 + [H]; 335.1
C-H: BCc1ccc([CH2])cc1 + [H]; 371.8
C-B: [BH2] + [CH2]c1ccc(C)cc1; 384.3
C-C: B[CH2] + Cc1cc[c]cc1; 398.1
C-C: BCc1cc[c]cc1 + [CH3]; 433.3
B-H: [BH]Cc1ccc(C)cc1 + [H]; 438.6
C-H: BCc1c[c]c(C)cc1 + [H]; 470.8
C-H: BCc1[c]cc(C)cc1 + [H]; 471.9

**BCc1ccc(OC)cc1**

C-O: BCc1ccc([O])cc1 + [CH3]; 267.7
C-H: B[CH]c1ccc(OC)cc1 + [H]; 331.5
C-B: [BH2] + [CH2]c1ccc(OC)cc1; 384.5
C-C: B[CH2] + COc1cc[c]cc1; 401.4
C-H: BCc1ccc(O[CH2])cc1 + [H]; 408.9
C-O: BCc1cc[c]cc1 + C[O]; 427.6
B-H: [BH]Cc1ccc(OC)cc1 + [H]; 438.8
C-H: BCc1c[c]c(OC)cc1 + [H]; 471.1
C-H: BCc1[c]cc(OC)cc1 + [H]; 471.6